**Conformers (calculated, isolated molecules, atoms numbered as in the SMILES, hydrogens last, machine-learned potential, ±0.1 kcal/mol)**

Cc1ccc(C[C@@H](C#N)C(C)C)cc1

conformer	shape	ΔE (kcal/mol)
1	C4-C5-C6-C7 112°; C5-C6-C7-C8 177°; C6-C7-C10-C11 -62°	0.00
2	C4-C5-C6-C7 88°; C5-C6-C7-C8 69°; C6-C7-C10-C11 175°	0.23
3	C4-C5-C6-C7 77°; C5-C6-C7-C8 -68°; C6-C7-C10-C11 -177°	0.71
4	C4-C5-C6-C7 83°; C5-C6-C7-C8 60°; C6-C7-C10-C11 -179°	0.96
5	C4-C5-C6-C7 77°; C5-C6-C7-C8 -69°; C6-C7-C10-C11 153°	1.67

CC(=O)C[SiH2]C(=O)O

conformer	shape	ΔE (kcal/mol)
1	C1-C2-C4-Si5 -130°; C2-C4-Si5-C6 53°; C4-Si5-C6-O7 11°; Si5-C6-O8-H16 -179°	0.00
2	C1-C2-C4-Si5 180°; C2-C4-Si5-C6 -179°; C4-Si5-C6-O7 1°; Si5-C6-O8-H16 -180°	0.97
3	C1-C2-C4-Si5 95°; C2-C4-Si5-C6 -165°; C4-Si5-C6-O7 22°; Si5-C6-O8-H16 -178°	1.10

COC(=O)/C=C(\C)c1ccccc1

conformer	shape	ΔE (kcal/mol)
1	C1-O2-C3-O4 0°; O2-C3-C5-C6 -176°; C5-C6-C8-C9 -34°	0.00
2	C1-O2-C3-O4 0°; O2-C3-C5-C6 175°; C5-C6-C8-C9 138°	0.55
3	C1-O2-C3-O4 0°; O2-C3-C5-C6 13°; C5-C6-C8-C9 145°	1.99
4	C1-O2-C3-O4 0°; O2-C3-C5-C6 11°; C5-C6-C8-C9 44°	2.39

CC(=O)[C@@H]1C[C@H](C)CCO1

conformer	shape	ΔE (kcal/mol)
1	C1-C2-C4-C5 110°; C2 on C4 equatorial; C7 on C6 equatorial	0.00
2	C1-C2-C4-C5 -61°; C2 on C4 equatorial; C7 on C6 equatorial	3.44
3	C1-C2-C4-C5 154°	6.00
4	C1-C2-C4-C5 103°	6.41

Nc1ccc([C@@H](Cl)CCC2CCC2)cc1

conformer	shape	ΔE (kcal/mol)
1	H16-N1-C2-C3 -26°; C4-C5-C6-Cl7 118°; C5-C6-C8-C9 62°; C6-C8-C9-C10 -179°; C8-C9-C10-C11 66°	0.00
2	H16-N1-C2-C3 -156°; C4-C5-C6-Cl7 122°; C5-C6-C8-C9 63°; C6-C8-C9-C10 -177°; C8-C9-C10-C11 172°	0.00
3	H16-N1-C2-C3 -156°; C4-C5-C6-Cl7 116°; C5-C6-C8-C9 61°; C6-C8-C9-C10 177°; C8-C9-C10-C11 -173°	0.15
4	H16-N1-C2-C3 -157°; C4-C5-C6-Cl7 -64°; C5-C6-C8-C9 58°; C6-C8-C9-C10 61°; C8-C9-C10-C11 166°	0.34
5	H16-N1-C2-C3 -156°; C4-C5-C6-Cl7 116°; C5-C6-C8-C9 173°; C6-C8-C9-C10 -177°; C8-C9-C10-C11 172°	0.48

FC(F)(F)c1cccc(C2CC2)n1

conformer	shape	ΔE (kcal/mol)
1	F1-C2-C5-C6 -120°; C8-C9-C10-C11 -145°	0.00
2	F1-C2-C5-C6 -3°; C8-C9-C10-C11 -37°	1.94